Isomers, computed (gas phase, 298.15 K, ±0.3 kcal/mol):

C15H18N4OS:

{"isomer": "OCc1ncc(/N=N/[C@@H]2CCC[C@@H]2Sc2ccccc2)[nH]1", "relative_enthalpy_kcal_per_mol": 0.0}
{"isomer": "OCc1ncc(/N=N/[C@@H]2CCC[C@H]2Sc2ccccc2)[nH]1", "relative_enthalpy_kcal_per_mol": 0.1}

C14H21N5O:

{"isomer": "O=C(Nc1cccnc1)N[C@@]12CCCCN[C@@H]1NCC2", "relative_enthalpy_kcal_per_mol": 0.0}
{"isomer": "O=C(Nc1cccnc1)N[C@@]12CCCCN[C@H]1NCC2", "relative_enthalpy_kcal_per_mol": 0.1}